# Bonds broken and formed (calculated, gas phase, 298.15 K, bond dissociation enthalpies in kJ/mol, from a machine-learned potential, ±2 kJ/mol)

FCC1CCC1CCl + methane, C → CCC1CCC1CF + hydrogen chloride, Cl: ΔH -10.2 kJ/mol
  broken: C-Cl in FCC1CCC1CCl 353.2, C-H in methane, C 438.0
  formed: C-C in CCC1CCC1CF 370.3, Cl-H in hydrogen chloride, Cl 431.1

cyanocyclobutane, N#CC1CCC1 + chloromethane, CCl → methane, C + N#CC1CCC1Cl: ΔH -26.2 kJ/mol
  broken: H-C in cyanocyclobutane, N#CC1CCC1 425.0, C-Cl in chloromethane, CCl 349.7
  formed: H-C in methane, C 438.0, C-Cl in N#CC1CCC1Cl 362.9

NC(=O)C1CCC1N + water, O → NC1CCC1C(=O)O + ammonia, N: ΔH 10.0 kJ/mol
  broken: C-N in NC(=O)C1CCC1N 419.3, O-H in water, O 496.4
  formed: C-O in NC1CCC1C(=O)O 457.1, N-H in ammonia, N 448.6

aminocyclobutane, NC1CCC1 + ammonia, N → hydrazine, NN + cyclobutane, C1CCC1: ΔH 127.8 kJ/mol
  broken: N-C in aminocyclobutane, NC1CCC1 370.3, N-H in ammonia, N 448.6
  formed: N-N in hydrazine, NN 273.5, C-H in cyclobutane, C1CCC1 417.6